Computed bonds broken and formed (gas phase, 298.15 K, bond dissociation enthalpies in kcal/mol, ±0.5 kcal/mol)

CSc1cccc(C(C)C)c1 + hydrogen chloride, Cl → CSc1cccc(C(C)C)c1Cl + hydrogen, [H][H]
Broken: C-H in CSc1cccc(C(C)C)c1 111.4, Cl-H in hydrogen chloride, Cl 103.0
Formed: C-Cl in CSc1cccc(C(C)C)c1Cl 93.4, H-H in hydrogen, [H][H] 104.1
ΔH = 214.4 - 197.5 = 16.9 kcal/mol